# Electron affinities of radicals (computed, isolated molecules, 298.15 K, ±2 kJ/mol)

radical	anion	electron affinity (kJ/mol)
[NH]c1ccc(C=O)s1	[NH-]c1ccc(C=O)s1	236
[NH]c1ccc(CO)s1	[NH-]c1ccc(CO)s1	167
Nc1ccc(C[O])s1	Nc1ccc(C[O-])s1	215
[NH]c1ccc(S)s1	[NH-]c1ccc(S)s1	172
Nc1ccc([S])s1	Nc1ccc([S-])s1	188
[O]C(=O)c1ccc(Br)s1	O=C([O-])c1ccc(Br)s1	385
[O]C(=O)c1ccc(CO)s1	O=C([O-])c1ccc(CO)s1	374
[O]Cc1ccc(C(=O)O)s1	O=C(O)c1ccc(C[O-])s1	247
[O]C(=O)c1ccc(Cl)s1	O=C([O-])c1ccc(Cl)s1	384
[O]C(=O)c1ccc(O)s1	O=C([O-])c1ccc(O)s1	362
[O]c1ccc(C(=O)O)s1	O=C(O)c1ccc([O-])s1	267
[O]C(=O)c1ccc([N+](=O)[O-])s1	O=C([O-])c1ccc([N+](=O)[O-])s1	423